## Effects of one substituent (computed, isolated molecules, 298.15 K, ±2 kJ/mol)

### Bond dissociation enthalpy

| substituent | molecule | product | bond dissociation enthalpy (kJ/mol) |
| --- | --- | --- | --- |
| dimethylamino | CN(C)N1CCOC(C(C)(C)C)C1 | CN(C)N1[CH]C(C(C)(C)C)OCC1 + [H] | 386.6 |
| nitro | CC(C)(C)C1CN([N+](=O)[O-])CCO1 | CC(C)(C)C1[CH]N([N+](=O)[O-])CCO1 + [H] | 391.3 |
| acetoxy | CC(=O)ON1CCOC(C(C)(C)C)C1 | CC(=O)ON1[CH]C(C(C)(C)C)OCC1 + [H] | 401.1 |
| cyclopropyl | CC(C)(C)C1CN(C2CC2)CCO1 | CC(C)(C)C1[CH]N(C2CC2)CCO1 + [H] | 388.7 |
| carboxy | CC(C)(C)C1CN(C(=O)O)CCO1 | CC(C)(C)C1[CH]N(C(=O)O)CCO1 + [H] | 392.9 |
| H | CC(C)(C)C1CNCCO1 | CC(C)(C)C1[CH]NCCO1 + [H] | 386.0 |
| isopropyl | CC(C)N1CCOC(C(C)(C)C)C1 | CC(C)N1[CH]C(C(C)(C)C)OCC1 + [H] | 381.8 |
| benzyl | CC(C)(C)C1CN(Cc2ccccc2)CCO1 | CC(C)(C)C1[CH]N(Cc2ccccc2)CCO1 + [H] | 387.3 |
| fluoro | CC(C)(C)C1CN(F)CCO1 | CC(C)(C)C1[CH]N(F)CCO1 + [H] | 399.4 |
| carbamoyl | CC(C)(C)C1CN(C(N)=O)CCO1 | CC(C)(C)C1[CH]N(C(N)=O)CCO1 + [H] | 384.9 |
| aminomethyl | CC(C)(C)C1CN(CN)CCO1 | CC(C)(C)C1[CH]N(CN)CCO1 + [H] | 384.5 |
| trifluoromethyl | CC(C)(C)C1CN(C(F)(F)F)CCO1 | CC(C)(C)C1[CH]N(C(F)(F)F)CCO1 + [H] | 390.8 |
| ethyl | CCN1CCOC(C(C)(C)C)C1 | CCN1[CH]C(C(C)(C)C)OCC1 + [H] | 386.5 |
| amino | CC(C)(C)C1CN(N)CCO1 | CC(C)(C)C1[CH]N(N)CCO1 + [H] | 390.3 |
| acetyl | CC(=O)N1CCOC(C(C)(C)C)C1 | CC(=O)N1[CH]C(C(C)(C)C)OCC1 + [H] | 386.4 |
| vinyl | C=CN1CCOC(C(C)(C)C)C1 | C=CN1[CH]C(C(C)(C)C)OCC1 + [H] | 384.9 |
| methyl | CN1CCOC(C(C)(C)C)C1 | CN1[CH]C(C(C)(C)C)OCC1 + [H] | 386.9 |
| phenyl | CC(C)(C)C1CN(c2ccccc2)CCO1 | CC(C)(C)C1[CH]N(c2ccccc2)CCO1 + [H] | 384.6 |
| methylthio | CSN1CCOC(C(C)(C)C)C1 | CSN1[CH]C(C(C)(C)C)OCC1 + [H] | 389.6 |
| acetamido | CC(=O)NN1CCOC(C(C)(C)C)C1 | CC(=O)NN1[CH]C(C(C)(C)C)OCC1 + [H] | 394.9 |

| substituent | molecule | product | bond dissociation enthalpy (kJ/mol) |
| --- | --- | --- | --- |
| 4-pyridyl | OCC(Cc1ccncc1)C1CC1 | OCC([CH]c1ccncc1)C1CC1 + [H] | 380.1 |
| methoxy | COCC(CO)C1CC1 | CO[CH]C(CO)C1CC1 + [H] | 400.8 |
| hydroxymethyl | OCCC(CO)C1CC1 | OC[CH]C(CO)C1CC1 + [H] | 414.4 |
| isopropenyl | C=C(C)CC(CO)C1CC1 | C=C(C)[CH]C(CO)C1CC1 + [H] | 370.6 |
| dimethylphosphino | CP(C)CC(CO)C1CC1 | CP(C)[CH]C(CO)C1CC1 + [H] | 393.4 |
| hydroxy | OCC(CO)C1CC1 | O[CH]C(CO)C1CC1 + [H] | 399.9 |
| H | CC(CO)C1CC1 | [CH2]C(CO)C1CC1 + [H] | 425.8 |
| difluoromethyl | OCC(CC(F)F)C1CC1 | OCC([CH]C(F)F)C1CC1 + [H] | 425.4 |

### Deprotonation enthalpy

| substituent | molecule | product | deprotonation enthalpy (kJ/mol) |
| --- | --- | --- | --- |
| ethynyl | C#CCNS(=O)(=O)c1cccc(Br)c1 | C#CC[N-]S(=O)(=O)c1cccc(Br)c1 | 1403.6 |
| cyclopropyl | O=S(=O)(NCC1CC1)c1cccc(Br)c1 | O=S(=O)([N-]CC1CC1)c1cccc(Br)c1 | 1415.8 |
| methyl | CCNS(=O)(=O)c1cccc(Br)c1 | CC[N-]S(=O)(=O)c1cccc(Br)c1 | 1419.3 |
| acetyl | CC(=O)CNS(=O)(=O)c1cccc(Br)c1 | CC(=O)C[N-]S(=O)(=O)c1cccc(Br)c1 | 1393.6 |
| tert-butyl | CC(C)(C)CNS(=O)(=O)c1cccc(Br)c1 | CC(C)(C)C[N-]S(=O)(=O)c1cccc(Br)c1 | 1411.2 |
| amino | NCNS(=O)(=O)c1cccc(Br)c1 | NC[N-]S(=O)(=O)c1cccc(Br)c1 | 1407.7 |
| carboxy | O=C(O)CNS(=O)(=O)c1cccc(Br)c1 | O=C(O)C[N-]S(=O)(=O)c1cccc(Br)c1 | 1356.3 |
| ethyl | CCCNS(=O)(=O)c1cccc(Br)c1 | CCC[N-]S(=O)(=O)c1cccc(Br)c1 | 1416.4 |
| fluoro | O=S(=O)(NCF)c1cccc(Br)c1 | O=S(=O)([N-]CF)c1cccc(Br)c1 | 1387.5 |
| formyl | O=CCNS(=O)(=O)c1cccc(Br)c1 | O=CC[N-]S(=O)(=O)c1cccc(Br)c1 | 1387.9 |
| methoxy | COCNS(=O)(=O)c1cccc(Br)c1 | COC[N-]S(=O)(=O)c1cccc(Br)c1 | 1401.0 |
| dimethylamino | CN(C)CNS(=O)(=O)c1cccc(Br)c1 | CN(C)C[N-]S(=O)(=O)c1cccc(Br)c1 | 1408.1 |
| acetamido | CC(=O)NCNS(=O)(=O)c1cccc(Br)c1 | CC(=O)NC[N-]S(=O)(=O)c1cccc(Br)c1 | 1407.3 |
| mercapto | O=S(=O)(NCS)c1cccc(Br)c1 | O=S(=O)([N-]CS)c1cccc(Br)c1 | 1387.5 |
| cyano | N#CCNS(=O)(=O)c1cccc(Br)c1 | N#CC[N-]S(=O)(=O)c1cccc(Br)c1 | 1367.8 |
| trifluoromethyl | O=S(=O)(NCC(F)(F)F)c1cccc(Br)c1 | O=S(=O)([N-]CC(F)(F)F)c1cccc(Br)c1 | 1376.3 |
| aminomethyl | NCCNS(=O)(=O)c1cccc(Br)c1 | NCC[N-]S(=O)(=O)c1cccc(Br)c1 | 1411.4 |
| hydroxy | O=S(=O)(NCO)c1cccc(Br)c1 | O=S(=O)([N-]CO)c1cccc(Br)c1 | 1397.4 |
| acetoxy | CC(=O)OCNS(=O)(=O)c1cccc(Br)c1 | CC(=O)OC[N-]S(=O)(=O)c1cccc(Br)c1 | 1396.6 |
| chloro | O=S(=O)(NCCl)c1cccc(Br)c1 | O=S(=O)([N-]CCl)c1cccc(Br)c1 | 1369.8 |